**Conformers (computed, isolated molecules, atoms numbered as in the SMILES, hydrogens last, ±0.4 kJ/mol)**

O[C@@H](/C=C\c1ccc(F)cc1)c1ccc(Cl)cc1

conformer: shape, ΔE (kJ/mol)
- 1: H19-O1-C2-C3 28°; O1-C2-C3-C4 -104°; C3-C4-C5-C6 37°; O1-C2-C12-C13 -21°, 0.00
- 2: H19-O1-C2-C3 54°; O1-C2-C3-C4 -125°; C3-C4-C5-C6 134°; O1-C2-C12-C13 -54°, 0.53
- 3: H19-O1-C2-C3 -176°; O1-C2-C3-C4 -144°; C3-C4-C5-C6 59°; O1-C2-C12-C13 -36°, 1.71
- 4: H19-O1-C2-C3 -177°; O1-C2-C3-C4 -151°; C3-C4-C5-C6 61°; O1-C2-C12-C13 144°, 2.00
- 5: H19-O1-C2-C3 52°; O1-C2-C3-C4 -126°; C3-C4-C5-C6 84°; O1-C2-C12-C13 -32°, 4.01

CC(=O)N[C@@H](N)C(=O)NCC(F)(F)F

- 1: C1-C2-N4-C5 172°; C2-N4-C5-N6 69°; N4-C5-N6-H20 49°; N4-C5-C7-O8 21°; C5-C7-N9-C10 -176°, 0.00
- 2: C1-C2-N4-C5 -174°; C2-N4-C5-N6 156°; N4-C5-N6-H20 -115°; N4-C5-C7-O8 -118°; C5-C7-N9-C10 -173°; hydrogen bond N6-H···O8 2.10 Å; hydrogen bond N9-H···O3 1.89 Å, 0.93
- 3: C1-C2-N4-C5 -172°; C2-N4-C5-N6 155°; N4-C5-N6-H20 -116°; N4-C5-C7-O8 -118°; C5-C7-N9-C10 -175°; hydrogen bond N6-H···O8 2.10 Å; hydrogen bond N9-H···O3 1.89 Å, 0.93
- 4: C1-C2-N4-C5 -171°; C2-N4-C5-N6 155°; N4-C5-N6-H20 -120°; N4-C5-C7-O8 -115°; C5-C7-N9-C10 -179°; hydrogen bond N6-H···O8 2.10 Å; hydrogen bond N9-H···O3 1.89 Å, 2.78
- 5: C1-C2-N4-C5 -164°; C2-N4-C5-N6 -67°; N4-C5-N6-H20 48°; N4-C5-C7-O8 32°; C5-C7-N9-C10 -177°; hydrogen bond N6-H···O3 2.20 Å, 9.23

O=C(CF)CCC(=O)Oc1ccccc1

- 1: O1-C2-C3-F4 -171°; O1-C2-C5-C6 -7°; C2-C5-C6-C7 -65°; C5-C6-C7-O8 -17°; C6-C7-O9-C10 -179°, 0.00
- 2: O1-C2-C3-F4 169°; O1-C2-C5-C6 10°; C2-C5-C6-C7 65°; C5-C6-C7-O8 14°; C6-C7-O9-C10 178°, 0.11
- 3: O1-C2-C3-F4 174°; O1-C2-C5-C6 1°; C2-C5-C6-C7 57°; C5-C6-C7-O8 -153°; C6-C7-O9-C10 -175°, 4.59
- 4: O1-C2-C3-F4 6°; O1-C2-C5-C6 40°; C2-C5-C6-C7 65°; C5-C6-C7-O8 -1°; C6-C7-O9-C10 177°, 6.37
- 5: O1-C2-C3-F4 178°; O1-C2-C5-C6 -1°; C2-C5-C6-C7 173°; C5-C6-C7-O8 -4°; C6-C7-O9-C10 179°, 6.83

CC(C)[C@@H](O)/C=C/Cl

- 1: C1-C2-C4-O5 180°; C2-C4-O5-H17 174°; C2-C4-C6-C7 123°, 0.00
- 2: C1-C2-C4-O5 -63°; C2-C4-O5-H17 177°; C2-C4-C6-C7 118°, 1.57
- 3: C1-C2-C4-O5 -61°; C2-C4-O5-H17 177°; C2-C4-C6-C7 118°, 3.21
- 4: C1-C2-C4-O5 64°; C2-C4-O5-H17 -65°; C2-C4-C6-C7 -126°, 3.55
- 5: C1-C2-C4-O5 -68°; C2-C4-O5-H17 58°; C2-C4-C6-C7 -131°, 6.32

CC(C)[C@@H](O)/C=C\Cl

- 1: C1-C2-C4-O5 57°; C2-C4-O5-H17 -179°; C2-C4-C6-C7 118°, 0.00
- 2: C1-C2-C4-O5 171°; C2-C4-O5-H17 -176°; C2-C4-C6-C7 108°, 0.93
- 3: C1-C2-C4-O5 -61°; C2-C4-O5-H17 -65°; C2-C4-C6-C7 83°, 3.74
- 4: C1-C2-C4-O5 173°; C2-C4-O5-H17 -58°; C2-C4-C6-C7 101°, 4.40
- 5: C1-C2-C4-O5 54°; C2-C4-O5-H17 71°; C2-C4-C6-C7 -78°, 8.77

N[C@@H]([SiH3])C(=O)NCc1ccc(Cl)cc1

- 1: H15-N1-C2-Si3 43°; N1-C2-C4-O5 169°; C2-C4-N6-C7 -171°; C4-N6-C7-C8 89°; N6-C7-C8-C9 -72°, 0.00
- 2: H15-N1-C2-Si3 162°; N1-C2-C4-O5 170°; C2-C4-N6-C7 -170°; C4-N6-C7-C8 87°; N6-C7-C8-C9 101°, 0.03
- 3: H15-N1-C2-Si3 157°; N1-C2-C4-O5 167°; C2-C4-N6-C7 -179°; C4-N6-C7-C8 -92°; N6-C7-C8-C9 -109°, 1.39
- 4: H15-N1-C2-Si3 -35°; N1-C2-C4-O5 -165°; C2-C4-N6-C7 -175°; C4-N6-C7-C8 91°; N6-C7-C8-C9 107°; hydrogen bond N6-H···N1 2.16 Å, 2.38
- 5: H15-N1-C2-Si3 -36°; N1-C2-C4-O5 -164°; C2-C4-N6-C7 -177°; C4-N6-C7-C8 95°; N6-C7-C8-C9 115°; hydrogen bond N6-H···N1 2.16 Å, 2.39